## Reaction energies (computed, gas phase, 298.15 K, ±1.8 to 5 kJ/mol)

reaction	type	ΔH (kJ/mol)	ΔG (kJ/mol)	log10 K
CCN=O + ClCl (chlorine) = CC(Cl)N=O + Cl (hydrogen chloride)	chlorination of a saturated carbon	-116.9	-116.6	20.4
CCN=O + ClCl (chlorine) = O=NCCCl + Cl (hydrogen chloride)	chlorination of a saturated carbon	-108.8	-107.5	18.8
N#CC(N)C(=O)NCC=O + O (water) = NC(=O)C(N)C(=O)NCC=O	addition of water to the C≡N bond	-114.0	-63.6	11.1
N#CC(N)C(=O)NCC=O + O (water) = N#CC(N)C(=O)O + NCC=O	hydrolysis of the C(=O)-N bond	38.4	30.2	-5.3
O=C(C[N+](=O)[O-])c1cccc(F)c1 + C#N (hydrogen cyanide) = N#CC(O)(C[N+](=O)[O-])c1cccc(F)c1	addition of hydrogen cyanide to the carbonyl group	-43.8	5.1	-0.9
O=C(C[N+](=O)[O-])c1cccc(F)c1 + NO (hydroxylamine) = O=[N+]([O-])CC(=NO)c1cccc(F)c1 + O (water)	oxime formation	-50.2	-43.2	7.6
CN1CCC(C(=O)Nc2cnc(NN)o2)CC1C=NO + O[N+](=O)[O-] (nitric acid) = CN1CCC(C(=O)Nc2oc(NN)nc2[N+](=O)[O-])CC1C=NO + O (water)	nitration of the aromatic ring with nitric acid	-114.9	-112.1	19.6
CN1CCC(C(=O)Nc2cnc(NN)o2)CC1C=NO + ClCl (chlorine) = CN1CCC(Cl)(C(=O)Nc2cnc(NN)o2)CC1C=NO + Cl (hydrogen chloride)	chlorination of a saturated carbon	-125.3	-126.9	22.2
CC(=O)OC1CCCC(S)O1 + O (water) = CC(=O)O (acetic acid) + OC1CCCC(S)O1	hydrolysis of the C(=O)-O bond	1.4	-4.0	0.7
CC(=O)OC1CCCC(S)O1 + C (methane) = CC (ethane) + O=COC1CCCC(S)O1	exchange of groups with methane	42.8	41.5	-7.3
O=[N+]([O-])c1cccc(CCCc2ccccc2)c1 + 3 [H][H] (hydrogen) = Nc1cccc(CCCc2ccccc2)c1 + 2 O (water)	reduction of the nitro group with hydrogen	-454.6	-443.9	77.8
O=[N+]([O-])c1cccc(CCCc2ccccc2)c1 + ClCl (chlorine) = O=[N+]([O-])c1ccc(Cl)c(CCCc2ccccc2)c1 + Cl (hydrogen chloride)	chlorination of the aromatic ring	-124.2	-120.8	21.2
O=C(CF)OC(F)(F)F + ClCl (chlorine) = O=C(OC(F)(F)F)C(F)Cl + Cl (hydrogen chloride)	chlorination of a saturated carbon	-106.8	-103.2	18.1
O=C(CF)OC(F)(F)F + C (methane) = CCF + O=COC(F)(F)F	exchange of groups with methane	14.7	7.6	-1.3